Torsional profiles (computed, isolated molecules, the rest relaxed at each angle, atoms numbered as in the SMILES, hydrogens last, from a machine-learned potential, ±0.4 kJ/mol):

CC[C@@H](Br)OC

| C2-C3-O5-C6 angle (degrees) | torsional energy (kJ/mol) |
| --- | --- |
| 0 | 31.7 |
| 30 | 34.4 |
| 60 | 26.8 |
| 90 | 22.1 |
| 120 | 17.9 |
| 150 | 4.4 |
| 180 | 1.1 |
| 210 | 18.8 |
| 240 | 31.6 |
| 270 | 20.3 |
| 300 | 8.2 |
| 330 | 14.1 |

N#C/C=C/C(=O)CC#N

| C3-C4-C5-O6 angle (degrees) | torsional energy (kJ/mol) |
| --- | --- |
| 0 | 0.0 |
| 30 | 3.7 |
| 60 | 14.7 |
| 90 | 22.7 |
| 120 | 16.3 |
| 150 | 6.9 |
| 180 | 3.4 |
| 210 | 6.9 |
| 240 | 16.3 |
| 270 | 22.7 |
| 300 | 14.7 |
| 330 | 3.7 |

CS[C@@H]1CS1

| C1-S2-C3-C4 angle (degrees) | torsional energy (kJ/mol) |
| --- | --- |
| 0 | 13.3 |
| 30 | 5.2 |
| 60 | 8.2 |
| 90 | 13.5 |
| 120 | 5.2 |
| 150 | 0.0 |
| 180 | 6.6 |
| 210 | 15.6 |
| 240 | 12.0 |
| 270 | 6.0 |
| 300 | 9.7 |
| 330 | 17.7 |